Computed bond dissociation enthalpies (isolated molecules, 298.15 K, some bonds left out, machine-learned potential, ±0.6 kcal/mol)

OOc1cccc(CBr)c1:

bond,radicals formed,bond dissociation enthalpy (kcal/mol)
O-O,[OH] + [O]c1cccc(CBr)c1,23.3
C-Br,[CH2]c1cccc(OO)c1 + [Br],58.4
C-O,[O]O + BrCc1c[c]ccc1,83.7
O-H,[O]Oc1cccc(CBr)c1 + [H],86.6
C-H,OOc1cccc([CH]Br)c1 + [H],88.3
C-C,OOc1c[c]ccc1 + [CH2]Br,102.6
C-H,OOc1c[c]cc(CBr)c1 + [H],113.1
C-H,OOc1cc[c]c(CBr)c1 + [H],114.2
C-H,OOc1[c]ccc(CBr)c1 + [H],114.8
C-H,OOc1[c]c(CBr)ccc1 + [H],114.9

N#CCC(=O)C=CCCl:

bond,radicals formed,bond dissociation enthalpy (kcal/mol)
C-Cl,[CH2]C=CC(=O)CC#N + [Cl],64.6
C-C,[CH2]C#N + O=[C]C=CCCl,74.2
C-H,N#CCC(=O)C=C[CH]Cl + [H],79.9
C-H,N#C[CH]C(=O)C=CCCl + [H],88.9
C-C,N#CC[C]=O + [CH]=CCCl,98.2
C-C,[CH]=CC(=O)CC#N + [CH2]Cl,98.8
C-H,N#CCC(=O)C=[C]CCl + [H],107.1
C-H,N#CCC(=O)[C]=CCCl + [H],110.0
C-C,[C]#N + [CH2]C(=O)C=CCCl,111.2

COC(CC#Cc1nnc2cccc(C#N)c2n1)c1csnn1:

bond,radicals formed,bond dissociation enthalpy (kcal/mol)
C-C,CO[CH]c1csnn1 + [CH2]C#Cc1nnc2cccc(C#N)c2n1,65.9
C-O,[CH3] + N#Cc1cccc2nnc(C#CCC([O])c3csnn3)nc12,86.5
C-H,COC([CH]C#Cc1nnc2cccc(C#N)c2n1)c1csnn1 + [H],89.4
C-H,CO[C](CC#Cc1nnc2cccc(C#N)c2n1)c1csnn1 + [H],90.0
C-H,[CH2]OC(CC#Cc1nnc2cccc(C#N)c2n1)c1csnn1 + [H],97.2
C-C,CO[CH]CC#Cc1nnc2cccc(C#N)c2n1 + [c]1csnn1,107.7
C-H,COC(CC#Cc1nnc2c[c]cc(C#N)c2n1)c1csnn1 + [H],114.1
C-H,COC(CC#Cc1nnc2cc[c]c(C#N)c2n1)c1csnn1 + [H],114.8
C-H,COC(CC#Cc1nnc2[c]ccc(C#N)c2n1)c1csnn1 + [H],115.6
C-H,COC(CC#Cc1nnc2cccc(C#N)c2n1)c1[c]snn1 + [H],120.3
C-C,[CH2]C(OC)c1csnn1 + [C]#Cc1nnc2cccc(C#N)c2n1,131.8
C-C,COC(CC#Cc1nnc2ccc[c]c2n1)c1csnn1 + [C]#N,134.0
C-C,[C]#CCC(OC)c1csnn1 + N#Cc1cccc2nn[c]nc12,139.4

O=Cc1[nH]nnc1S(=O)(=O)NC12CCCCC1CCS2:

bond,radicals formed,bond dissociation enthalpy (kcal/mol)
N-S,O=Cc1[nH]nnc1[S](=O)=O + [NH]C12CCCCC1CCS2,74.6
C-N,[NH]S(=O)(=O)c1nn[nH]c1C=O + C1CCC2CCS[C]2C1,84.8
C-S,O=Cc1[c]nn[nH]1 + O=[S](=O)NC12CCCCC1CCS2,88.2
C-H,O=Cc1[nH]nnc1S(=O)(=O)NC12CCCCC1C[CH]S2 + [H],92.4
C-H,O=Cc1[nH]nnc1S(=O)(=O)NC12CCCC[C]1CCS2 + [H],95.8
C-H,O=[C]c1[nH]nnc1S(=O)(=O)NC12CCCCC1CCS2 + [H],95.9
C-H,O=Cc1[nH]nnc1S(=O)(=O)NC12[CH]CCCC1CCS2 + [H],97.2
C-H,O=Cc1[nH]nnc1S(=O)(=O)NC12CCCCC1[CH]CS2 + [H],98.1
C-H,O=Cc1[nH]nnc1S(=O)(=O)NC12CCC[CH]C1CCS2 + [H],98.5
C-H,O=Cc1[nH]nnc1S(=O)(=O)NC12C[CH]CCC1CCS2 + [H],98.8
C-H,O=Cc1[nH]nnc1S(=O)(=O)NC12CC[CH]CC1CCS2 + [H],99.8
N-H,O=Cc1[nH]nnc1S(=O)(=O)[N]C12CCCCC1CCS2 + [H],102.2
C-C,[CH]=O + O=S(=O)(NC12CCCCC1CCS2)c1[c][nH]nn1,108.3
N-H,O=CC1=C(S(=O)(=O)NC23CCCCC2CCS3)N=N[N]1 + [H],112.8